## Electron affinities of radicals, computed (gas phase, 298.15 K, ±0.02 eV)

radical	anion	electron affinity (eV)
CP(C)C[C](O)C#N	CP(C)C[C-](O)C#N	1.228
CP(C)CC([O])C#N	CP(C)CC([O-])C#N	3.106
FC1=C(Br)[N]N=C1C(F)CCc1cnc(C(F)(F)F)cn1	Fc1c(C(F)CCc2cnc(C(F)(F)F)cn2)n[n-]c1Br	3.951